Conformers (calculated, isolated molecules, atoms numbered as in the SMILES, hydrogens last, machine-learned potential, ±0.1 kcal/mol)

CO/C=N/C(=O)CC(F)F

conformer: shape | energy above the lowest (kcal/mol)
1: C1-O2-C3-N4 3°; C3-N4-C5-O6 33°; N4-C5-C7-C8 166°; C5-C7-C8-F9 170° | 0.00
2: C1-O2-C3-N4 -3°; C3-N4-C5-O6 -33°; N4-C5-C7-C8 166°; C5-C7-C8-F9 170° | 0.34
3: C1-O2-C3-N4 2°; C3-N4-C5-O6 34°; N4-C5-C7-C8 44°; C5-C7-C8-F9 59° | 0.38
4: C1-O2-C3-N4 2°; C3-N4-C5-O6 44°; N4-C5-C7-C8 73°; C5-C7-C8-F9 -69° | 2.28
5: C1-O2-C3-N4 179°; C3-N4-C5-O6 -36°; N4-C5-C7-C8 -162°; C5-C7-C8-F9 -173° | 4.91

CC(=O)[C@@H]1C[C@@H](C(=O)O)[C@@]2(C(N)(F)F)CCC[C@@H]12

1: C1-C2-C4-C5 -175°; C5-C6-C7-O8 -170°; C6-C7-O9-H26 -180°; C6-C10-C11-N12 68°; C10-C11-N12-H27 -169°; hydrogen bond N12-H···O8 2.00 Å | 0.00
2: C1-C2-C4-C5 -97°; C5-C6-C7-O8 36°; C6-C7-O9-H26 -179°; C6-C10-C11-N12 -56°; C10-C11-N12-H27 -180°; hydrogen bond N12-H···O3 2.17 Å | 0.96
3: C1-C2-C4-C5 -85°; C5-C6-C7-O8 15°; C6-C7-O9-H26 -177°; C6-C10-C11-N12 74°; C10-C11-N12-H27 -44° | 3.57
4: C1-C2-C4-C5 -63°; C5-C6-C7-O8 9°; C6-C7-O9-H26 -4°; C6-C10-C11-N12 65°; C10-C11-N12-H27 -164°; hydrogen bond O9-H···N12 1.94 Å | 3.87
5: C1-C2-C4-C5 -153°; C5-C6-C7-O8 29°; C6-C7-O9-H26 -178°; C6-C10-C11-N12 -176°; C10-C11-N12-H27 65° | 5.08

CC(=O)[C@@H]1C[C@@H](C(=O)O)[C@]2(C(N)(F)F)CCC[C@@H]12

1: C1-C2-C4-C5 -154°; C5-C6-C7-O8 28°; C6-C7-O9-H26 -176°; C6-C10-C11-N12 51°; C10-C11-N12-H27 -66°; hydrogen bond N12-H···O8 2.13 Å | 0.00
2: C1-C2-C4-C5 -152°; C5-C6-C7-O8 152°; C6-C7-O9-H26 -177°; C6-C10-C11-N12 -101°; C10-C11-N12-H27 53°; hydrogen bond N12-H···O8 2.07 Å | 0.46
3: C1-C2-C4-C5 -152°; C5-C6-C7-O8 31°; C6-C7-O9-H26 -178°; C6-C10-C11-N12 -63°; C10-C11-N12-H27 81°; hydrogen bond N12-H···O8 2.10 Å | 2.64
4: C1-C2-C4-C5 -78°; C5-C6-C7-O8 -148°; C6-C7-O9-H26 177°; C6-C10-C11-N12 54°; C10-C11-N12-H27 -70° | 3.49

CC(=O)[C@@H]1C[C@@H](C(=O)O)[C@]2(C(N)(F)F)CCC[C@H]12

1: C1-C2-C4-C5 -164°; C5-C6-C7-O8 32°; C6-C7-O9-H26 -176°; C6-C10-C11-N12 52°; C10-C11-N12-H27 -69°; hydrogen bond N12-H···O8 2.14 Å | 0.00
2: C1-C2-C4-C5 -162°; C5-C6-C7-O8 -151°; C6-C7-O9-H26 179°; C6-C10-C11-N12 -61°; C10-C11-N12-H27 66°; hydrogen bond N12-H···O8 2.15 Å | 0.41
3: C1-C2-C4-C5 -169°; C5-C6-C7-O8 66°; C6-C7-O9-H26 177°; C6-C10-C11-N12 82°; C10-C11-N12-H27 179°; hydrogen bond N12-H···O8 1.95 Å | 0.46
4: C1-C2-C4-C5 -158°; C5-C6-C7-O8 2°; C6-C7-O9-H26 178°; C6-C10-C11-N12 -59°; C10-C11-N12-H27 -51° | 2.55
5: C1-C2-C4-C5 -170°; C5-C6-C7-O8 -157°; C6-C7-O9-H26 179°; C6-C10-C11-N12 -61°; C10-C11-N12-H27 -69°; hydrogen bond N12-H···O8 2.05 Å | 3.37

COC(=O)[C@@H]1C[C@@]2(C(N)=O)CC[C@@]2(/C=N/O)S[C@]1(C)SC

1: C1-O2-C3-O4 -3°; O2-C3-C5-C6 26°; C6-C7-C8-N9 131°; C7-C8-N9-H28 173°; C12-C13-C14-N15 9°; C3 on C5 equatorial; C8 on C7 equatorial; C11 on C7 axial; C12 on C13 axial; C14 on C13 axial; C19 on C18 equatorial; S20 on C18 axial | 0.00
2: C1-O2-C3-O4 6°; O2-C3-C5-C6 -160°; C6-C7-C8-N9 107°; C7-C8-N9-H28 0°; C12-C13-C14-N15 4° | 0.00
3: C1-O2-C3-O4 2°; O2-C3-C5-C6 -149°; C6-C7-C8-N9 128°; C7-C8-N9-H28 8°; C12-C13-C14-N15 9° | 0.45
4: C1-O2-C3-O4 2°; O2-C3-C5-C6 -144°; C6-C7-C8-N9 -49°; C7-C8-N9-H28 -171°; C12-C13-C14-N15 -136°; C3 on C5 equatorial; C8 on C7 equatorial; C11 on C7 axial; C12 on C13 axial; C14 on C13 axial; C19 on C18 equatorial; S20 on C18 axial; hydrogen bond N9-H···N15 2.22 Å | 0.53
5: C1-O2-C3-O4 2°; O2-C3-C5-C6 -141°; C6-C7-C8-N9 -63°; C7-C8-N9-H28 175°; C12-C13-C14-N15 18° | 1.03

CN([C@@H]1CCNC1)[C@@]1(COC[C@H]2CCC[C@@H](C=O)CC2)CCO1

1: C1-N2-C3-C4 46°; C1-N2-C8-C9 -76°; N2-C8-C9-O10 62°; C8-C9-O10-C11 180°; C9-O10-C11-C12 -179° | 0.00
2: C1-N2-C3-C4 62°; C1-N2-C8-C9 179°; N2-C8-C9-O10 -41°; C8-C9-O10-C11 -64°; C9-O10-C11-C12 -179° | 1.61
3: C1-N2-C3-C4 43°; C1-N2-C8-C9 -70°; N2-C8-C9-O10 178°; C8-C9-O10-C11 173°; C9-O10-C11-C12 -99° | 1.70
4: C1-N2-C3-C4 -172°; C1-N2-C8-C9 72°; N2-C8-C9-O10 178°; C8-C9-O10-C11 88°; C9-O10-C11-C12 153° | 2.38
5: C1-N2-C3-C4 51°; C1-N2-C8-C9 157°; N2-C8-C9-O10 175°; C8-C9-O10-C11 170°; C9-O10-C11-C12 -75° | 2.90